## Reaction energies (computed, gas phase, 298.15 K, machine-learned potential, ±3 kJ/mol)

| reaction | type | ΔH (kJ/mol) |
| --- | --- | --- |
| CC(=O)Nc1cc(S(C)(=O)=O)ccn1 + ClCl -> CC(=O)Nc1cc(S(C)(=O)=O)c(Cl)cn1 + Cl | chlorination of the aromatic ring | -102 |
| CC(=O)Nc1cc(S(C)(=O)=O)ccn1 + O[N+](=O)[O-] -> CC(=O)Nc1nccc(S(C)(=O)=O)c1[N+](=O)[O-] + O | nitration of the aromatic ring with nitric acid | -70 |
| CC(=O)Nc1nc(N(C)C)co1 + C -> CC + CN(C)c1coc(NC=O)n1 | exchange of groups with methane | 36 |
| CC(=O)Nc1nc(N(C)C)co1 + O[N+](=O)[O-] -> CC(=O)Nc1nc(N(C)C)c([N+](=O)[O-])o1 + O | nitration of the aromatic ring with nitric acid | -103 |
| COS(=O)(=O)c1cccc(CCl)c1 + ClCl -> COS(=O)(=O)c1cccc(C(Cl)Cl)c1 + Cl | chlorination of a saturated carbon | -102 |
| COS(=O)(=O)c1cccc(CCl)c1 + ClCl -> O=S(=O)(OCCl)c1cccc(CCl)c1 + Cl | chlorination of a saturated carbon | -116 |